## Reaction energies (calculated, gas phase, 298.15 K, ±3 kJ/mol)

reaction,type,ΔH (kJ/mol)
CP(C)C1=CCCS1(=O)=O + water (O) = CP(C)C1(O)CCCS1(=O)=O,addition of water to the C=C bond,-34
CS(=O)(=O)C1=CCCS1(=O)=O + water (O) = CS(=O)(=O)C1(O)CCCS1(=O)=O,addition of water to the C=C bond,-59
C[Si](C)(C)C1=CCCS1(=O)=O + bromine (BrBr) = C[Si](C)(C)C1(Br)C(Br)CCS1(=O)=O,addition of bromine to the C=C bond,-91